# Conformers, calculated (isolated molecules, atoms numbered as in the SMILES, hydrogens last, from a machine-learned potential, ±0.004 eV)

## O=C[C@H]1CC[C@@H]2C[C@@H]21

conformer: shape, ΔE (eV)
1: O1-C2-C3-C4 6°, 0.000
2: O1-C2-C3-C4 121°, 0.034
3: O1-C2-C3-C4 114°, 0.169

## CC(C)[C@H]1CC[C@H](S(N)(=O)=O)C1

1: C1-C2-C4-C5 61°; C6-C7-S8-N9 59°; C7-S8-N9-H26 117°, 0.000
2: C1-C2-C4-C5 -177°; C6-C7-S8-N9 177°; C7-S8-N9-H26 120°, 0.002
3: C1-C2-C4-C5 -177°; C6-C7-S8-N9 -64°; C7-S8-N9-H26 118°, 0.010
4: C1-C2-C4-C5 -54°; C6-C7-S8-N9 59°; C7-S8-N9-H26 117°, 0.057